**Computed acidities (isolated molecules, 298.15 K, from a machine-learned potential, ±0.6 kcal/mol)**

O=C(O)c1ccccc1CC#COc1nnc[nH]1:

ion formed: atom; deprotonation enthalpy (kcal/mol)
O=C([O-])c1ccccc1CC#COc1nnc[nH]1: O; 315.7
O=C(O)c1ccccc1CC#COc1nnc[n-]1: N; 316.2

O=C(O)c1ccnnc1Sc1cc(Cl)ccc1Cl:

O=C([O-])c1ccnnc1Sc1cc(Cl)ccc1Cl: O; 322.2

O=C(O)c1ccoc1S(=O)(=O)NC1CNC1F:

O=C([O-])c1ccoc1S(=O)(=O)NC1CNC1F: O; 317.4
O=C(O)c1ccoc1S(=O)(=O)[N-]C1CNC1F: N; 323.8

O=C(O)c1ccsn1:

O=C([O-])c1ccsn1: O; 339.0

O=C(O)c1cnc(Cl)[nH]1:

O=C(O)c1cnc(Cl)[n-]1: N; 329.2
O=C([O-])c1cnc(Cl)[nH]1: O; 330.3

O=C(O)c1cnc(S(=O)(=O)c2c[nH]cn2)cn1:

O=C(O)c1cnc(S(=O)(=O)c2c[n-]cn2)cn1: N; 320.5
O=C([O-])c1cnc(S(=O)(=O)c2c[nH]cn2)cn1: O; 332.1

O=C(O)c1cncc(NS(=O)(=O)C2CCCCC2)n1:

O=C(O)c1cncc([N-]S(=O)(=O)C2CCCCC2)n1: N; 317.7
O=C([O-])c1cncc(NS(=O)(=O)C2CCCCC2)n1: O; 328.8
O=C(O)c1cncc(NS(=O)(=O)[C-]2CCCCC2)n1: C; 347.7

O=C(O)c1cncc(OC(S)CCO)c1F:

O=C(O)c1cncc(OC([S-])CCO)c1F: S; 327.7
O=C([O-])c1cncc(OC(S)CCO)c1F: O; 328.3